**Computed conformers (isolated molecules, atoms numbered as in the SMILES, hydrogens last, machine-learned potential, ±0.004 eV)**

**CN[C@@H]1C[C@@H](C(F)F)C[C@@H](F)[C@H](F)[C@@H]1OC(F)(F)F**

{"conformer": "1", "shape": "C1-N2-C3-C4 -72°; C4-C5-C6-F7 68°; C12-C14-O15-C16 124°; C14-O15-C16-F17 59°", "energy_above_the_lowest_ev": 0.000}
{"conformer": "2", "shape": "C1-N2-C3-C4 -168°; C4-C5-C6-F7 -53°; C12-C14-O15-C16 120°; C14-O15-C16-F17 62°", "energy_above_the_lowest_ev": 0.007}
{"conformer": "3", "shape": "C1-N2-C3-C4 -162°; C4-C5-C6-F7 -57°; C12-C14-O15-C16 122°; C14-O15-C16-F17 58°", "energy_above_the_lowest_ev": 0.047}

**O=C(/C=C/c1ccc(F)cc1)CCl**

{"conformer": "1", "shape": "O1-C2-C3-C4 -1°; C3-C4-C5-C6 5°; O1-C2-C12-Cl13 132°", "energy_above_the_lowest_ev": 0.000}
{"conformer": "2", "shape": "O1-C2-C3-C4 0°; C3-C4-C5-C6 6°; O1-C2-C12-Cl13 140°", "energy_above_the_lowest_ev": 0.002}
{"conformer": "3", "shape": "O1-C2-C3-C4 -177°; C3-C4-C5-C6 175°; O1-C2-C12-Cl13 -113°", "energy_above_the_lowest_ev": 0.025}
{"conformer": "4", "shape": "O1-C2-C3-C4 180°; C3-C4-C5-C6 178°; O1-C2-C12-Cl13 -1°", "energy_above_the_lowest_ev": 0.075}